Vibrations, calculated (gas phase, harmonic)

FC(F)[C@H]1CCS[C@H]2CC[C@H](N[C@H]3CS3)[C@H]21, C11H17F2NS2:

Harmonic vibrations (cm^-1): 34, 51, 65, 80, 110, 130, 145, 162, 187, 235, 253, 280, 318, 356, 386, 414, 419, 439, 476, 519, 551, 557, 575, 634, 676, 684, 728, 738, 749, 790, 848, 890, 912, 929, 942, 958, 981, 999, 1018, 1042, 1050, 1068, 1079, 1093, 1105, 1118, 1147, 1154, 1160, 1170, 1181, 1195, 1222, 1243, 1250, 1278, 1294, 1301, 1304, 1312, 1317, 1326, 1337, 1355, 1363, 1373, 1392, 1399, 1425, 1447, 1476, 1493, 1494, 1501, 1507, 1528, 3015, 3026, 3034, 3042, 3051, 3053, 3053, 3081, 3100, 3113, 3119, 3120, 3126, 3132, 3170, 3218, 3512
Zero-point energy: 172.5 kcal/mol
Entropy at 298.15 K (vibrations below 60 cm^-1 counted as 60): 524.8 J/(mol K)
Rotational constants (GHz): 0.571, 0.300, 0.222

FC(F)[C@H]1CCS[C@H]2CC[C@H](N[C@@H]3CS3)[C@H]21, C11H17F2NS2:

Harmonic vibrations (cm^-1): 29, 38, 68, 86, 103, 135, 139, 158, 206, 230, 267, 286, 291, 337, 382, 427, 445, 445, 495, 519, 563, 576, 624, 640, 663, 676, 710, 726, 759, 797, 858, 908, 916, 922, 933, 944, 979, 1001, 1022, 1029, 1036, 1071, 1074, 1084, 1095, 1100, 1110, 1146, 1153, 1164, 1184, 1201, 1228, 1236, 1251, 1265, 1281, 1294, 1306, 1318, 1327, 1330, 1333, 1348, 1364, 1381, 1390, 1414, 1428, 1450, 1474, 1488, 1494, 1500, 1506, 1525, 3004, 3016, 3037, 3041, 3046, 3064, 3069, 3092, 3100, 3107, 3110, 3128, 3130, 3132, 3181, 3215, 3541
Zero-point energy: 172.5 kcal/mol
Entropy at 298.15 K (vibrations below 60 cm^-1 counted as 60): 522.5 J/(mol K)
Rotational constants (GHz): 0.493, 0.357, 0.261

FC(F)[C@H]1CCS[C@H]2CC[C@H](N[C@@H]3CS3)[C@@H]21, C11H17F2NS2:

Harmonic vibrations (cm^-1): 37, 38, 58, 70, 95, 103, 133, 149, 181, 231, 254, 298, 326, 330, 358, 384, 398, 447, 490, 540, 550, 569, 596, 669, 688, 724, 734, 770, 801, 831, 839, 890, 909, 920, 937, 956, 982, 983, 1005, 1039, 1049, 1064, 1072, 1088, 1098, 1107, 1137, 1159, 1164, 1172, 1189, 1202, 1223, 1244, 1261, 1270, 1281, 1296, 1308, 1332, 1337, 1343, 1351, 1358, 1371, 1393, 1397, 1402, 1424, 1442, 1472, 1486, 1493, 1494, 1510, 1524, 2990, 3011, 3028, 3036, 3045, 3051, 3057, 3072, 3082, 3102, 3109, 3111, 3124, 3127, 3186, 3219, 3530
Zero-point energy: 172.6 kcal/mol
Entropy at 298.15 K (vibrations below 60 cm^-1 counted as 60): 530.6 J/(mol K)
Rotational constants (GHz): 0.572, 0.311, 0.231

FC(F)[C@H]1CCS[C@@H]2CC[C@H](N[C@H]3CS3)[C@H]21, C11H17F2NS2:

Harmonic vibrations (cm^-1): 23, 34, 47, 66, 83, 92, 138, 148, 186, 206, 292, 317, 325, 334, 365, 405, 424, 440, 473, 502, 538, 562, 582, 624, 672, 681, 695, 749, 780, 822, 883, 901, 915, 932, 938, 951, 960, 988, 1021, 1041, 1072, 1077, 1080, 1082, 1096, 1116, 1136, 1152, 1157, 1159, 1185, 1205, 1227, 1242, 1256, 1266, 1290, 1308, 1311, 1317, 1327, 1336, 1344, 1348, 1370, 1378, 1396, 1404, 1430, 1463, 1481, 1490, 1492, 1494, 1514, 1529, 2987, 3022, 3047, 3051, 3055, 3060, 3067, 3087, 3099, 3103, 3108, 3110, 3124, 3126, 3181, 3216, 3514
Zero-point energy: 172.4 kcal/mol
Entropy at 298.15 K (vibrations below 60 cm^-1 counted as 60): 533.1 J/(mol K)
Rotational constants (GHz): 0.673, 0.264, 0.209

C=CC[C@H](N)Cc1ccncc1, C10H14N2:

Harmonic vibrations (cm^-1): 41, 54, 62, 100, 109, 206, 251, 284, 316, 360, 387, 427, 443, 464, 533, 594, 662, 678, 760, 815, 843, 852, 887, 902, 910, 943, 951, 981, 1004, 1008, 1011, 1019, 1028, 1091, 1096, 1123, 1151, 1203, 1237, 1246, 1248, 1273, 1279, 1294, 1324, 1347, 1369, 1395, 1420, 1446, 1455, 1479, 1487, 1531, 1609, 1648, 1653, 1693, 2946, 3029, 3042, 3083, 3098, 3137, 3147, 3168, 3171, 3185, 3195, 3237, 3498, 3583
Zero-point energy: 140.8 kcal/mol
Entropy at 298.15 K (vibrations below 60 cm^-1 counted as 60): 451.1 J/(mol K)
Rotational constants (GHz): 2.800, 0.400, 0.385

C[C@H](NC(=O)c1ccccc1)C(C)(C)C, C13H19NO:

Harmonic vibrations (cm^-1): 29, 37, 44, 70, 107, 167, 209, 214, 231, 256, 272, 277, 292, 312, 366, 377, 381, 404, 410, 440, 479, 505, 516, 566, 625, 674, 702, 718, 737, 810, 862, 863, 888, 939, 949, 951, 953, 962, 994, 1012, 1012, 1018, 1036, 1049, 1083, 1100, 1121, 1150, 1174, 1184, 1200, 1246, 1265, 1289, 1295, 1329, 1351, 1364, 1382, 1402, 1403, 1414, 1432, 1480, 1484, 1491, 1492, 1504, 1507, 1516, 1519, 1524, 1527, 1555, 1629, 1652, 1730, 3027, 3028, 3034, 3042, 3074, 3100, 3102, 3105, 3109, 3112, 3117, 3118, 3140, 3175, 3186, 3196, 3207, 3214, 3644
Zero-point energy: 186.2 kcal/mol
Entropy at 298.15 K (vibrations below 60 cm^-1 counted as 60): 517.1 J/(mol K)
Rotational constants (GHz): 1.374, 0.295, 0.282